Relaxed molecules: calculated positions (Å); atoms in no particular order

24
C10H12O2
H -1.471 -0.839 0.126
C -0.263 -3.244 -2.042
C -1.358 -3.389 0.192
C -0.804 -1.155 -0.683
H -1.793 -2.928 1.068
C 1.349 4.810 2.474
H 0.573 5.149 3.157
H 1.387 -1.431 -0.411
H -0.842 -2.932 -2.909
H -1.378 0.336 -1.727
C 0.598 -0.691 -0.345
C -0.011 1.658 0.210
C 0.942 0.543 0.056
H 2.226 4.533 3.053
H 1.969 0.759 0.317
H 1.614 5.640 1.822
C -0.847 -2.654 -0.796
O -1.125 1.673 -0.296
H -1.358 -4.470 0.145
O -1.242 -0.601 -1.914
H 0.757 -2.891 -2.204
C 0.872 3.687 1.680
H -0.250 -4.330 -1.989
C 0.455 2.770 1.012

Bonds of each atom but hydrogen, with their lengths:
C2: H9 1.088, C17 1.497, H21 1.091, H23 1.087
C3: H5 1.081, C17 1.333, H19 1.082
C4: H1 1.095, C11 1.515, C17 1.504, O20 1.419
C6: H7 1.088, H14 1.087, H16 1.088, C22 1.456
C11: C4 1.515, H8 1.084, C13 1.342
C12: C13 1.475, O18 1.224, C24 1.448
C13: C11 1.342, C12 1.475, H15 1.081
C17: C2 1.497, C3 1.333, C4 1.504
O18: C12 1.224
O20: C4 1.419, H10 0.965
C22: C6 1.456, C24 1.209
C24: C12 1.448, C22 1.209

Double bonds: C3=C17, C11=C13, C12=O18
Triple bond: C22#C24

SMILES: C=C(C)[C@H](O)/C=C\C(=O)C#CC

Atoms in the order of the SMILES: C3, C17, C2, C4, O20, C11, C13, C12, O18, C24, C22, C6


21
C8H10FNS
H 1.575 -1.184 -2.159
C 0.768 -0.466 -2.102
S -0.788 1.364 -1.249
H -0.721 -1.486 0.721
C -0.197 -0.265 -3.126
C 1.399 0.382 0.242
H 0.213 1.877 2.031
H -1.853 -0.347 2.602
C 0.182 -1.425 1.341
C -1.102 0.702 -2.797
H 2.268 -0.259 0.091
F -2.021 1.598 3.169
H -1.941 1.053 -3.374
N 0.700 -0.077 1.437
H 1.764 1.390 0.443
C -0.158 0.860 2.006
H -0.221 -0.812 -4.054
H -0.051 -1.791 2.339
C 0.584 0.351 -1.020
C -1.345 0.601 2.555
H 0.945 -2.065 0.904

Bonds of each atom but hydrogen, with their lengths:
C2: H1 1.082, C5 1.421, C19 1.368
S3: C10 1.713, C19 1.721
C5: C2 1.421, C10 1.365, H17 1.077
C6: H11 1.090, N14 1.459, H15 1.091, C19 1.503
C9: H4 1.097, N14 1.447, H18 1.088, H21 1.088
C10: S3 1.713, C5 1.365, H13 1.077
F12: C20 1.352
N14: C6 1.459, C9 1.447, C16 1.392
C16: H7 1.083, N14 1.392, C20 1.333
C19: C2 1.368, S3 1.721, C6 1.503
C20: H8 1.077, F12 1.352, C16 1.333

Double bond: C16=C20
Aromatic bonds: C2:C5, C2:C19, S3:C10, S3:C19, C5:C10

SMILES: CN(/C=C/F)Cc1cccs1

Atoms in the order of the SMILES: C9, N14, C16, C20, F12, C6, C19, C2, C5, C10, S3


12
C2H6BrNO2
C 0.172 0.308 -0.042
H 1.551 -0.671 -1.167
H 0.886 1.786 0.907
Br -2.641 -0.175 0.422
C -0.812 -0.815 0.274
N 1.502 -0.185 -0.283
H -0.812 -1.542 -0.531
H -0.569 -1.278 1.224
O -0.173 0.978 -1.215
O 0.189 1.143 1.072
H -1.093 1.250 -1.124
H 1.801 -0.798 0.462

Bonds of each atom but hydrogen, with their lengths:
C1: C5 1.526, N6 1.439, O9 1.394, O10 1.392
Br4: C5 1.943
C5: C1 1.526, Br4 1.943, H7 1.085, H8 1.084
N6: C1 1.439, H2 1.010, H12 1.010
O9: C1 1.394, H11 0.964
O10: C1 1.392, H3 0.963

SMILES: NC(O)(O)CBr

Atoms in the order of the SMILES: N6, C1, O10, O9, C5, Br4